Computed acidities (isolated molecules, 298.15 K, machine-learned potential, ±0.02 eV)

CCNC(=O)C(N)c1ccccc1

ion formed: atom | deprotonation enthalpy (eV)
CC[N-]C(=O)C(N)c1ccccc1: N | 15.382
CCNC(=O)[C-](N)c1ccccc1: C | 15.671
CCNC(=O)C([NH-])c1ccccc1: N | 16.228

CC#CNC(N)=O

CC#C[N-]C(N)=O: N | 15.094
CC#CNC([NH-])=O: N | 15.517

C#CC(N)(O)CS(C)=O

C#CC(N)([O-])CS(C)=O: O | 15.353
C#CC(N)(O)CS([CH2-])=O: C | 15.670
[C-]#CC(N)(O)CS(C)=O: C | 15.798
C#CC(N)(O)[CH-]S(C)=O: C | 15.907
C#CC([NH-])(O)CS(C)=O: N | 15.920

CC1CCCCC1S

CC1CCCCC1[S-]: S | 15.272

COCSCS(C)(=O)=O

COCS[CH-]S(C)(=O)=O: C | 15.310
[CH2-]S(=O)(=O)CSCOC: C | 15.641

CC(=O)Oc1ccc(S(C)(=O)=O)nn1

[CH2-]C(=O)Oc1ccc(S(C)(=O)=O)nn1: C | 14.959
[CH2-]S(=O)(=O)c1ccc(OC(C)=O)nn1: C | 15.439

CC(C)C1CCCC(C=O)O1

CC(C)C1CCC[C-](C=O)O1: C | 15.784